Tautomers (computed, isolated molecules, 298.15 K, from a machine-learned potential, ±1.7 kJ/mol)

| tautomer A | tautomer B | ΔH (A to B) (kJ/mol) | ΔG (A to B) (kJ/mol) |
| --- | --- | --- | --- |
| O=C(O)CC(=O)C(=O)Cc1ccc(Cl)cc1 | O=C(C=C(O)O)C(O)=Cc1ccc(Cl)cc1 | 14.9 | 21.4 |
| O=C(O)CC(=O)C(=O)Cc1ccc(Cl)cc1 | O=C(O)CC(=O)C(O)=Cc1ccc(Cl)cc1 | -4.2 | -1.8 |
| O=C(O)CC(=O)C(=O)Cc1ccc(Cl)cc1 | O=C(O)C=C(O)C(=O)Cc1ccc(Cl)cc1 | -11.4 | -6.8 |
| O=C(O)CC(=O)C(=O)Cc1ccc(Cl)cc1 | O=C(C=C(O)O)C(=O)Cc1ccc(Cl)cc1 | 17.5 | 22.3 |
| O=CCC(=O)C(=O)CO | O=CC=C(O)C(=O)CO | -19.8 | -14.1 |
| O=CCC(=O)C(=O)CO | O=CC(=O)C(O)C=CO | 39.7 | 44.0 |
| O=CCC(=O)C(=O)CO | O=CC(O)=C(O)C=CO | -0.4 | 7.2 |
| O=CCC(=O)C(=O)CO | O=CCC(O)=C(O)C=O | -3.5 | 2.3 |
| C#CCC(=O)C(=O)O | C#CC=C(O)C(=O)O | 0.7 | 5.2 |
| C=C(C)CC(=O)C(=O)O | C=C(C)C=C(O)C(=O)O | -0.3 | 2.1 |
| C=C(C)CC(=O)C(=O)O | CC(C)=CC(=O)C(=O)O | -18.5 | -21.2 |
| CC#CCC(=O)C(=O)O | CC#CC=C(O)C(=O)O | -3.6 | -2.1 |
| CP(C)CC(=O)C(=O)O | CP(C)C=C(O)C(=O)O | 21.2 | 19.8 |